Bonds broken and formed, computed (isolated molecules, 298.15 K, bond dissociation enthalpies in kJ/mol, ±2 kJ/mol):

CC(C)c1ncc([N+](=O)[O-])cn1 + F → CC(C)c1ncc(F)cn1 + O=[NH+][O-]; broken C-N in CC(C)c1ncc([N+](=O)[O-])cn1 300, F-H in F 570; formed C-F in CC(C)c1ncc(F)cn1 523, N-H in O=[NH+][O-] 294; ΔH 870 - 817 = 53 kJ/mol